# Conformers, calculated (gas phase, atoms numbered as in the SMILES, hydrogens last, from a machine-learned potential, ±0.1 kcal/mol)

## CP(C)c1ncnc(C(F)F)n1

conformer: shape, energy above the lowest (kcal/mol)
1: C1-P2-C4-N5 146°; N7-C8-C9-F10 119°, 0.00
2: C1-P2-C4-N5 -49°; N7-C8-C9-F10 -59°, 3.52

## CP(C)c1ncnc(/C=N\OCN)c1OCNN

1: C1-P2-C4-N5 -113°; N7-C8-C9-N10 128°; C9-N10-O11-C12 -172°; N10-O11-C12-N13 -68°; O11-C12-N13-H29 65°, 0.00
2: C1-P2-C4-N5 -10°; N7-C8-C9-N10 -81°; C9-N10-O11-C12 -174°; N10-O11-C12-N13 72°; O11-C12-N13-H29 -64°, 0.94
3: C1-P2-C4-N5 -112°; N7-C8-C9-N10 -84°; C9-N10-O11-C12 171°; N10-O11-C12-N13 -71°; O11-C12-N13-H29 64°, 1.60
4: C1-P2-C4-N5 -111°; N7-C8-C9-N10 48°; C9-N10-O11-C12 -175°; N10-O11-C12-N13 70°; O11-C12-N13-H29 56°, 2.93
5: C1-P2-C4-N5 -115°; N7-C8-C9-N10 143°; C9-N10-O11-C12 170°; N10-O11-C12-N13 -163°; O11-C12-N13-H29 -64°, 3.86